Calculated positions (Å) and forces (meV/Å, ±9), a distorted molecule. Atoms in the order of the SMILES, hydrogens last

**COC(=O)CC(=O)C(=O)CC(C)(C)C**

Energy above the relaxed shape: 654 meV

{"atoms": ["C", "O", "C", "O", "C", "C", "O", "C", "O", "C", "C", "C", "C", "C", "H", "H", "H", "H", "H", "H", "H", "H", "H", "H", "H", "H", "H", "H", "H", "H"],
 "positions": [[-2.9, 0.273, -3.381], [-1.711, -0.472, -3.361], [-1.191, -0.815, -2.174], [-1.744, -0.548, -1.126], [0.033, -1.664, -2.277], [0.899, -1.475, -0.964], [1.325, -2.379, -0.386], [1.244, -0.051, -0.67], [1.079, 0.836, -1.424], [1.825, 0.204, 0.756], [0.79, 0.518, 1.818], [-0.037, 1.705, 1.42], [1.524, 0.805, 3.14], [-0.129, -0.703, 2.047], [-3.67, -0.285, -2.804], [-3.185, 0.429, -4.38], [-2.785, 1.235, -2.838], [-0.195, -2.701, -2.383], [0.608, -1.295, -3.153], [2.474, 1.037, 0.649], [2.406, -0.648, 1.0], [0.593, 2.626, 1.266], [-0.613, 1.558, 0.527], [-0.719, 1.985, 2.236], [2.209, 1.675, 2.994], [2.167, -0.018, 3.404], [0.826, 1.043, 3.908], [0.441, -1.569, 2.263], [-0.801, -0.444, 2.88], [-0.731, -0.88, 1.16]],
 "forces": [[-868.0, 270.0, 2855.0], [1409.0, -417.0, -533.0], [-1640.0, -73.0, 402.0], [491.0, 42.0, -299.0], [1278.0, 1634.0, 356.0], [-2537.0, 2080.0, -4713.0], [1730.0, -3393.0, 2665.0], [1019.0, -244.0, 4345.0], [-567.0, 1580.0, -2435.0], [-669.0, -181.0, -1585.0], [-179.0, -930.0, 693.0], [304.0, 1841.0, 618.0], [1053.0, 916.0, -1556.0], [-574.0, 1631.0, -98.0], [282.0, 349.0, -594.0], [-183.0, 58.0, -1171.0], [119.0, -502.0, -487.0], [-273.0, -640.0, -87.0], [-183.0, -429.0, 534.0], [645.0, 848.0, -142.0], [528.0, -885.0, 554.0], [-373.0, -902.0, 14.0], [-296.0, -202.0, -426.0], [21.0, -237.0, -215.0], [-544.0, -436.0, 185.0], [7.0, -446.0, 314.0], [-477.0, 59.0, 721.0], [504.0, -904.0, 359.0], [156.0, -378.0, -259.0], [-181.0, -111.0, -16.0]]}